# Electron affinities of radicals (calculated, gas phase, 298.15 K, ±0.03 eV)

{"radical": "[CH2]S(=O)(=O)NC(=S)Nc1ccc(C(F)(F)F)cc1", "anion": "[CH2-]S(=O)(=O)NC(=S)Nc1ccc(C(F)(F)F)cc1", "electron_affinity_ev": 3.371}
{"radical": "CS(=O)(=O)[N]C(=S)Nc1ccc(C(F)(F)F)cc1", "anion": "CS(=O)(=O)[N-]C(=S)Nc1ccc(C(F)(F)F)cc1", "electron_affinity_ev": 3.936}
{"radical": "CS(=O)(=O)NC(=S)[N]c1ccc(C(F)(F)F)cc1", "anion": "CS(=O)(=O)NC(=S)[N-]c1ccc(C(F)(F)F)cc1", "electron_affinity_ev": 3.899}
{"radical": "CC(C)(C)[CH]C(=O)c1cccc(N)c1", "anion": "CC(C)(C)[CH-]C(=O)c1cccc(N)c1", "electron_affinity_ev": 2.064}
{"radical": "CC(C)(C)CC(=O)c1cccc([NH])c1", "anion": "CC(C)(C)CC(=O)c1cccc([NH-])c1", "electron_affinity_ev": 1.977}
{"radical": "[CH2]C(=O)NCN=CCBr", "anion": "[CH2-]C(=O)NCN=CCBr", "electron_affinity_ev": 1.930}
{"radical": "CC(=O)[N]CN=CCBr", "anion": "CC(=O)[N-]CN=CCBr", "electron_affinity_ev": 3.039}
{"radical": "O=C[CH]CC(Cl)CC(=O)O", "anion": "O=C[CH-]CC(Cl)CC(=O)O", "electron_affinity_ev": 2.288}
{"radical": "[O]C(=O)CC(Cl)CCC=O", "anion": "O=CCCC(Cl)CC(=O)[O-]", "electron_affinity_ev": 3.961}
{"radical": "COC(Oc1ccc([N]O)nn1)c1cnns1", "anion": "COC(Oc1ccc([N-]O)nn1)c1cnns1", "electron_affinity_ev": 2.376}
{"radical": "COC(Oc1ccc(N[O])nn1)c1cnns1", "anion": "COC(Oc1ccc(N[O-])nn1)c1cnns1", "electron_affinity_ev": 1.763}